**Electron affinities of radicals (computed, gas phase, 298.15 K, from a machine-learned potential, ±0.5 kcal/mol)**

radical                   anion                      electron affinity (kcal/mol)
CSC1=N[N]C(C#N)=C1        CSc1cc(C#N)[n-]n1          79.5
[CH2]C(=O)c1cc(SC)[nH]n1  [CH2-]C(=O)c1cc(SC)[nH]n1  44.4
CSC1=CC(C(C)=O)=N[N]1     CSc1cc(C(C)=O)n[n-]1       75.8
CSC1=CC(C(C)C)=N[N]1      CSc1cc(C(C)C)n[n-]1        62.5